Distorted molecules, calculated positions (Å) and forces (eV/Å, ±0.009). Atoms in the order of the SMILES, hydrogens last

## C[Si](C)(C)C[C@H](CC=O)OC(F)(F)F

Energy above the relaxed shape: 0.282 eV

atom,x (Å),y (Å),z (Å),Fx (eV/Å),Fy (eV/Å),Fz (eV/Å)
C1,-1.303,1.914,-1.279,-0.062,-0.697,-0.427
Si2,-1.573,0.415,-0.198,0.458,-0.212,-0.682
C3,-3.055,0.687,0.876,-0.463,-0.255,-0.656
C4,-1.750,-1.128,-1.287,-1.416,-0.003,1.518
C5,-0.117,0.153,0.963,0.387,-0.019,0.228
C6,1.208,-0.297,0.344,-0.489,-0.490,0.176
C7,2.265,-0.633,1.378,-0.267,-0.862,0.930
C8,2.013,-1.945,2.101,-0.409,0.480,-0.070
O9,1.099,-2.681,1.834,-0.287,-0.382,-0.197
O10,1.671,0.818,-0.432,0.917,-0.307,-0.694
C11,2.308,0.452,-1.577,-1.465,3.056,0.019
F12,1.431,-0.060,-2.430,0.129,-0.827,-0.422
F13,2.733,1.613,-2.157,0.142,-1.134,0.594
F14,3.312,-0.358,-1.412,0.587,-0.572,-0.107
H15,-0.484,1.786,-1.986,-0.003,-0.086,0.059
H16,-1.091,2.784,-0.699,0.108,0.687,0.465
H17,-2.203,2.096,-1.860,-0.167,0.111,-0.085
H18,-2.944,1.589,1.459,-0.032,0.153,0.325
H19,-3.209,-0.180,1.501,0.004,-0.118,0.476
H20,-3.967,0.773,0.272,0.182,0.141,0.045
H21,-1.841,-2.024,-0.634,0.044,0.472,-0.371
H22,-0.906,-1.270,-1.909,0.757,-0.082,-0.830
H23,-2.686,-1.064,-1.871,0.524,-0.050,0.048
H24,-0.410,-0.591,1.699,-0.097,-0.272,0.049
H25,0.067,1.062,1.556,0.040,-0.048,-0.238
H26,1.053,-1.186,-0.313,0.044,0.649,0.419
H27,2.353,0.117,2.159,-0.112,0.385,0.011
H28,3.250,-0.741,0.972,0.619,0.119,-0.535
H29,2.671,-2.206,2.943,0.327,0.163,-0.047

## CC(=O)C[C@H](Cl)CCc1ccc(F)cc1

Energy above the relaxed shape: 2.289 eV

atom,x (Å),y (Å),z (Å),Fx (eV/Å),Fy (eV/Å),Fz (eV/Å)
C1,-0.332,2.373,0.906,3.925,10.052,-5.193
C2,0.373,1.920,-0.411,1.596,2.018,0.617
O3,1.551,2.224,-0.706,-2.721,-0.960,0.752
C4,-0.576,1.256,-1.344,2.395,-0.050,-2.632
C5,0.166,0.434,-2.461,-2.016,0.009,0.949
Cl6,-1.054,-0.164,-3.628,-0.602,-0.267,-0.174
C7,1.050,-0.693,-2.036,-1.400,1.677,4.223
C8,0.390,-1.731,-1.050,-1.124,-0.551,-4.558
C9,0.149,-1.417,0.334,-3.571,1.218,0.917
C10,1.089,-0.879,1.150,2.312,-1.310,-1.118
C11,0.865,-0.649,2.465,-3.360,-0.012,-0.512
C12,-0.431,-0.735,2.936,0.082,-0.935,-0.070
F13,-0.591,-0.516,4.255,-0.482,0.063,-0.142
C14,-1.497,-1.212,2.139,1.048,0.955,1.444
C15,-1.208,-1.494,0.842,0.737,-0.696,-2.345
H16,-0.638,1.661,1.414,-3.175,-6.566,4.706
H17,0.406,3.072,1.514,-1.339,-1.712,-1.148
H18,-1.181,3.158,0.577,1.548,-2.097,0.716
H19,-1.219,0.676,-0.813,-1.802,-1.946,1.593
H20,-1.220,1.971,-1.842,0.147,0.500,-0.072
H21,0.673,1.119,-3.054,1.297,1.157,-0.789
H22,1.776,-0.150,-1.444,0.879,-0.151,-0.094
H23,1.466,-1.127,-2.857,1.179,-1.405,-2.063
H24,-0.587,-2.003,-1.632,1.485,0.070,1.385
H25,1.045,-2.577,-1.136,0.197,-0.745,0.078
H26,2.111,-0.914,0.763,-0.175,0.488,0.251
H27,1.578,-0.390,3.113,2.713,1.034,2.246
H28,-2.461,-1.319,2.577,-0.584,-0.010,0.103
H29,-2.006,-1.801,0.115,0.810,0.177,0.929

## CN(C)C#CCCl

Energy above the relaxed shape: 1.785 eV

atom,x (Å),y (Å),z (Å),Fx (eV/Å),Fy (eV/Å),Fz (eV/Å)
C1,-1.937,-0.478,-0.546,1.665,-0.471,-0.759
N2,-0.956,-0.345,0.471,3.694,0.033,1.642
C3,-0.436,-1.602,1.126,-12.347,-2.839,-9.112
C4,0.149,0.408,0.129,0.394,1.021,-0.190
C5,1.113,1.141,-0.086,-2.690,-2.383,0.423
C6,2.214,1.947,-0.431,-0.440,3.420,1.285
Cl7,3.228,1.429,-1.696,1.242,-0.928,-1.419
H8,-2.765,-0.923,-0.149,-2.335,-1.088,1.069
H9,-2.157,0.473,-0.900,-0.589,1.693,-0.548
H10,-1.619,-1.059,-1.394,0.381,-0.484,-0.468
H11,-1.444,-2.155,1.490,2.178,1.341,-0.057
H12,0.167,-1.535,1.784,7.686,1.615,8.350
H13,-0.183,-2.350,0.369,0.770,0.351,-0.185
H14,1.829,2.960,-0.746,0.277,-0.972,0.275
H15,2.803,2.180,0.466,0.113,-0.310,-0.305